Calculated isomers (isolated molecules, 298.15 K, ±0.2 kcal/mol)

C13H15ClO

| isomer | ΔH relative to the lowest isomer listed (kcal/mol) |
| --- | --- |
| C=CO[C@@H](/C=C/CCl)c1ccc(C)cc1 | 0.0 |
| C=CO[C@@H](/C=C\CCl)c1ccc(C)cc1 | 1.3 |

C9H18ClFO2Si

| isomer | ΔH relative to the lowest isomer listed (kcal/mol) |
| --- | --- |
| COC[Si](C)(C)[C@@H]1[C@H](OC)C[C@@]1(F)Cl | 0.0 |
| COC[Si](C)(C)[C@@H]1[C@@H](OC)C[C@@]1(F)Cl | 0.9 |
| COC[Si](C)(C)[C@@H]1[C@@H](OC)C[C@]1(F)Cl | 1.5 |
| COC[Si](C)(C)[C@@H]1[C@H](OC)C[C@]1(F)Cl | 1.7 |